Bonds broken and formed, computed (gas phase, 298.15 K, bond dissociation enthalpies in kJ/mol, ±2 kJ/mol)

OCC=CCl + water, O -> OOCC=CCl + hydrogen, [H][H]; broken O-H in OCC=CCl 441, O-H in water, O 496; formed O-O in OOCC=CCl 186, H-H in hydrogen, [H][H] 435; ΔH 937 - 621 = 316 kJ/mol

[N-]=[N+]=CC=CCC(N)=O + chlorine, ClCl -> [N-]=[N+]=CCl + NC(=O)CC=CCl; broken C-C in [N-]=[N+]=CC=CCC(N)=O 432, Cl-Cl in chlorine, ClCl 242; formed C-Cl in [N-]=[N+]=CCl 307, C-Cl in NC(=O)CC=CCl 402; ΔH 674 - 709 = -35 kJ/mol